# Reaction enthalpies from bond strengths, computed (gas phase, 298.15 K, bond dissociation enthalpies in kcal/mol, machine-learned potential, ±0.6 kcal/mol)

N#CCOC(=O)C(N)Cc1ccccc1 + hydrogen chloride, Cl → N#CCOC(=O)C(N)Cc1ccccc1Cl + hydrogen, [H][H]: ΔH 14.4 kcal/mol
  broken: C-H in N#CCOC(=O)C(N)Cc1ccccc1 112.9, Cl-H in hydrogen chloride, Cl 103.0
  formed: C-Cl in N#CCOC(=O)C(N)Cc1ccccc1Cl 97.4, H-H in hydrogen, [H][H] 104.1